Torsional energies of CS(=O)(=O)c1ccccc1 (calculated, isolated molecules, the rest relaxed at each angle, atoms numbered as in the SMILES, hydrogens last, from a machine-learned potential, ±0.004 eV):

C1-S2-C5-C6 angle (degrees)  torsional energy (eV)
0                            0.168
30                           0.133
60                           0.041
90                           0.000
120                          0.037
150                          0.125
180                          0.168
210                          0.125
240                          0.037
270                          0.000
300                          0.041
330                          0.133